# Bond dissociation enthalpies, calculated (isolated molecules, 298.15 K, some bonds left out, ±0.02 eV)

## CN(CCNc1cccnc1)c1nccnc1NO

bond	radicals formed	bond dissociation enthalpy (eV)
C-N	methyl radical, [CH3] + ONc1nccnc1[N]CCNc1cccnc1	2.746
C-N	C[N]c1nccnc1NO + [CH2]CNc1cccnc1	2.834
C-C	[CH2]N(C)c1nccnc1NO + [CH2]Nc1cccnc1	3.165
C-N	[CH2]CN(C)c1nccnc1NO + [NH]c1cccnc1	3.186
C-N	CN(CC[NH])c1nccnc1NO + [c]1cccnc1	4.249
C-N	C[N]CCNc1cccnc1 + ONc1[c]nccn1	4.068
C-N	CN(CCNc1cccnc1)c1[c]nccn1 + [NH]O	3.396
C-H	[CH2]N(CCNc1cccnc1)c1nccnc1NO + hydrogen atom, [H]	3.955
C-H	CN([CH]CNc1cccnc1)c1nccnc1NO + hydrogen atom, [H]	3.967
C-H	CN(C[CH]Nc1cccnc1)c1nccnc1NO + hydrogen atom, [H]	4.041
N-H	CN(CC[N]c1cccnc1)c1nccnc1NO + hydrogen atom, [H]	3.691
C-H	CN(CCNc1[c]ccnc1)c1nccnc1NO + hydrogen atom, [H]	4.806
C-H	CN(CCNc1c[c]cnc1)c1nccnc1NO + hydrogen atom, [H]	4.878
C-H	CN(CCNc1cc[c]nc1)c1nccnc1NO + hydrogen atom, [H]	4.700
C-H	CN(CCNc1[c]nccc1)c1nccnc1NO + hydrogen atom, [H]	4.535
C-H	CN(CCNc1cccnc1)c1n[c]cnc1NO + hydrogen atom, [H]	4.774
C-H	CN(CCNc1cccnc1)c1nc[c]nc1NO + hydrogen atom, [H]	4.792
N-H	CN(CCNc1cccnc1)c1nccnc1[N]O + hydrogen atom, [H]	3.118
O-H	CN(CCNc1cccnc1)c1nccnc1N[O] + hydrogen atom, [H]	3.224

## CC(C)c1cocc1N(C)C

bond	radicals formed	bond dissociation enthalpy (eV)
C-C	methyl radical, [CH3] + C[CH]c1cocc1N(C)C	3.348
C-C	isopropyl radical, C[CH]C + CN(C)c1[c]coc1	4.639
C-N	CC(C)c1[c]coc1 + C[N]C	4.296
C-N	C[N]c1cocc1C(C)C + methyl radical, [CH3]	2.888
C-H	[CH2]C(C)c1cocc1N(C)C + hydrogen atom, [H]	4.434
C-H	C[C](C)c1cocc1N(C)C + hydrogen atom, [H]	3.807
C-H	CC(C)c1[c]occ1N(C)C + hydrogen atom, [H]	5.149
C-H	CC(C)c1co[c]c1N(C)C + hydrogen atom, [H]	5.149
C-H	[CH2]N(C)c1cocc1C(C)C + hydrogen atom, [H]	4.038

## C=CC(=C)c1ccc(C#N)cc1

bond	radicals formed	bond dissociation enthalpy (eV)
C-C	vinyl radical, [CH]=C + C=[C]c1ccc(C#N)cc1	4.547
C-C	C=[C]C=C + N#Cc1cc[c]cc1	4.560
C-C	C=CC(=C)c1cc[c]cc1 + [C]#N	5.811
C-H	[CH]=CC(=C)c1ccc(C#N)cc1 + hydrogen atom, [H]	4.804
C-H	C=[C]C(=C)c1ccc(C#N)cc1 + hydrogen atom, [H]	4.367
C-H	[CH]=C(C=C)c1ccc(C#N)cc1 + hydrogen atom, [H]	4.877
C-H	C=CC(=C)c1[c]cc(C#N)cc1 + hydrogen atom, [H]	4.934
C-H	C=CC(=C)c1c[c]c(C#N)cc1 + hydrogen atom, [H]	4.961

## COC(=O)c1cnc(Cl)cn1

bond	radicals formed	bond dissociation enthalpy (eV)
C-O	methyl radical, [CH3] + [O]C(=O)c1cnc(Cl)cn1	3.863
C-O	methoxy radical, C[O] + O=[C]c1cnc(Cl)cn1	4.388
C-C	CO[C]=O + Clc1cn[c]cn1	4.376
C-Cl	COC(=O)c1cn[c]cn1 + chlorine atom, [Cl]	4.008
C-H	[CH2]OC(=O)c1cnc(Cl)cn1 + hydrogen atom, [H]	4.311
C-H	COC(=O)c1[c]nc(Cl)cn1 + hydrogen atom, [H]	4.773
C-H	COC(=O)c1cnc(Cl)[c]n1 + hydrogen atom, [H]	4.716

## C=CCC(C)C(=O)O

bond	radicals formed	bond dissociation enthalpy (eV)
C-C	vinyl radical, [CH]=C + [CH2]C(C)C(=O)O	4.379
C-C	allyl radical, [CH2]C=C + C[CH]C(=O)O	2.922
C-C	C=CC[CH]C(=O)O + methyl radical, [CH3]	3.619
C-C	C=CC[CH]C + O=[C]O	3.972
C-O	C=CCC(C)[C]=O + hydroxyl radical, [OH]	4.733
C-H	[CH]=CCC(C)C(=O)O + hydrogen atom, [H]	4.839
C-H	C=[C]CC(C)C(=O)O + hydrogen atom, [H]	4.685
C-H	C=C[CH]C(C)C(=O)O + hydrogen atom, [H]	3.740
C-H	C=CC[C](C)C(=O)O + hydrogen atom, [H]	3.918
C-H	[CH2]C(CC=C)C(=O)O + hydrogen atom, [H]	4.432
O-H	C=CCC(C)C([O])=O + hydrogen atom, [H]	4.748

## COC(=O)CNS(=O)(=O)c1cccc(C(C)=O)c1

bond	radicals formed	bond dissociation enthalpy (eV)
C-O	methyl radical, [CH3] + CC(=O)c1cccc(S(=O)(=O)NCC([O])=O)c1	3.946
C-O	methoxy radical, C[O] + CC(=O)c1cccc(S(=O)(=O)NC[C]=O)c1	4.443
C-C	CO[C]=O + [CH2]NS(=O)(=O)c1cccc(C(C)=O)c1	3.893
C-N	[CH2]C(=O)OC + CC(=O)c1cccc(S([NH])(=O)=O)c1	3.759
N-S	COC(=O)C[NH] + CC(=O)c1cccc([S](=O)=O)c1	3.274
C-S	COC(=O)CN[S](=O)=O + CC(=O)c1c[c]ccc1	3.737
C-C	COC(=O)CNS(=O)(=O)c1c[c]ccc1 + acetyl radical, C[C]=O	4.266
C-C	COC(=O)CNS(=O)(=O)c1cccc([C]=O)c1 + methyl radical, [CH3]	3.735
C-H	COC(=O)[CH]NS(=O)(=O)c1cccc(C(C)=O)c1 + hydrogen atom, [H]	3.772
N-H	COC(=O)C[N]S(=O)(=O)c1cccc(C(C)=O)c1 + hydrogen atom, [H]	4.611
C-H	COC(=O)CNS(=O)(=O)c1[c]ccc(C(C)=O)c1 + hydrogen atom, [H]	4.973
C-H	COC(=O)CNS(=O)(=O)c1c[c]cc(C(C)=O)c1 + hydrogen atom, [H]	4.909
C-H	COC(=O)CNS(=O)(=O)c1cc[c]c(C(C)=O)c1 + hydrogen atom, [H]	4.993
C-H	[CH2]C(=O)c1cccc(S(=O)(=O)NCC(=O)OC)c1 + hydrogen atom, [H]	4.198
C-H	COC(=O)CNS(=O)(=O)c1[c]c(C(C)=O)ccc1 + hydrogen atom, [H]	4.929